# Bonds broken and formed, calculated (isolated molecules, 298.15 K, bond dissociation enthalpies in kJ/mol, machine-learned potential, ±3 kJ/mol)

C=Cc1ccc(-c2ccncc2)cc1 + bromine, BrBr → Brc1ccc(-c2ccncc2)cc1 + C=CBr
Broken: C-C in C=Cc1ccc(-c2ccncc2)cc1 487.0, Br-Br in bromine, BrBr 192.5
Formed: C-Br in Brc1ccc(-c2ccncc2)cc1 344.1, C-Br in C=CBr 333.9
ΔH = 679.5 - 678.0 = 1.5 kJ/mol